**Bond strengths (computed, isolated molecules, 298.15 K, some bonds left out, ±0.5 kcal/mol)**

CONC(C(=O)O)N(C)C:

bond	radicals formed	bond dissociation enthalpy (kcal/mol)
C-N	CO[NH] + CN(C)[CH]C(=O)O	53.3
N-O	C[O] + CN(C)C([NH])C(=O)O	55.2
C-O	[CH3] + CN(C)C(N[O])C(=O)O	55.7
C-N	CON[CH]C(=O)O + C[N]C	67.1
C-N	C[N]C(NOC)C(=O)O + [CH3]	80.5
C-H	CON[C](C(=O)O)N(C)C + [H]	81.6
N-H	CO[N]C(C(=O)O)N(C)C + [H]	85.1
C-C	CON[CH]N(C)C + O=[C]O	87.0
C-H	[CH2]N(C)C(NOC)C(=O)O + [H]	96.3
C-H	[CH2]ONC(C(=O)O)N(C)C + [H]	96.8
C-O	CONC([C]=O)N(C)C + [OH]	110.5

CONC(O)C(=O)O:

bond	radicals formed	bond dissociation enthalpy (kcal/mol)
C-O	[CH3] + [O]NC(O)C(=O)O	55.2
N-O	C[O] + [NH]C(O)C(=O)O	55.4
C-N	CO[NH] + O=C(O)[CH]O	56.5
C-O	CON[CH]C(=O)O + [OH]	82.9
C-H	CON[C](O)C(=O)O + [H]	83.0
N-H	CO[N]C(O)C(=O)O + [H]	83.8
C-C	CON[CH]O + O=[C]O	87.0
C-H	[CH2]ONC(O)C(=O)O + [H]	97.4
O-H	CONC([O])C(=O)O + [H]	108.8
C-O	CONC(O)[C]=O + [OH]	109.6
O-H	CONC(O)C([O])=O + [H]	110.0

COc1ccc(C(N)C(=O)O)cc1:

bond	radicals formed	bond dissociation enthalpy (kcal/mol)
C-O	[CH3] + NC(C(=O)O)c1ccc([O])cc1	64.8
C-N	COc1ccc([CH]C(=O)O)cc1 + [NH2]	68.1
C-H	COc1ccc([C](N)C(=O)O)cc1 + [H]	73.4
C-C	COc1ccc([CH]N)cc1 + O=[C]O	73.6
C-C	COc1cc[c]cc1 + N[CH]C(=O)O	82.6
C-H	[CH2]Oc1ccc(C(N)C(=O)O)cc1 + [H]	97.6
N-H	COc1ccc(C([NH])C(=O)O)cc1 + [H]	101.0
C-O	C[O] + NC(C(=O)O)c1cc[c]cc1	102.0
C-O	COc1ccc(C(N)[C]=O)cc1 + [OH]	108.8
O-H	COc1ccc(C(N)C([O])=O)cc1 + [H]	109.1
C-H	COc1c[c]c(C(N)C(=O)O)cc1 + [H]	112.7
C-H	COc1[c]cc(C(N)C(=O)O)cc1 + [H]	112.8

COc1ccc(NC(Br)C(=O)O)cc1:

bond	radicals formed	bond dissociation enthalpy (kcal/mol)
C-Br	COc1ccc(N[CH]C(=O)O)cc1 + [Br]	50.5
C-O	[CH3] + [O]c1ccc(NC(Br)C(=O)O)cc1	60.6
C-N	COc1ccc([NH])cc1 + O=C(O)[CH]Br	69.5
C-C	COc1ccc(N[CH]Br)cc1 + O=[C]O	86.9
C-H	COc1ccc(N[C](Br)C(=O)O)cc1 + [H]	87.0
N-H	COc1ccc([N]C(Br)C(=O)O)cc1 + [H]	88.5
C-H	[CH2]Oc1ccc(NC(Br)C(=O)O)cc1 + [H]	97.5
C-O	C[O] + O=C(O)C(Br)Nc1cc[c]cc1	101.8
C-N	COc1cc[c]cc1 + [NH]C(Br)C(=O)O	104.9
C-O	COc1ccc(NC(Br)[C]=O)cc1 + [OH]	110.6
C-H	COc1[c]cc(NC(Br)C(=O)O)cc1 + [H]	113.1
C-H	COc1c[c]c(NC(Br)C(=O)O)cc1 + [H]	113.6